Reaction enthalpies from bond strengths, computed (isolated molecules, 298.15 K, bond dissociation enthalpies in kJ/mol, machine-learned potential, ±1.9 kJ/mol)

O=C(Cl)CC1CO1 + methane (C) → chloromethane (CCl) + O=CCC1CO1; broken Cl-C in O=C(Cl)CC1CO1 352.6, C-H in methane (C) 438.0; formed Cl-C in chloromethane (CCl) 349.7, C-H in O=CCC1CO1 374.2; ΔH 790.6 - 723.9 = 66.7 kJ/mol